Calculated bond strengths (isolated molecules, 298.15 K, from a machine-learned potential, ±0.5 kcal/mol)

O=C(O)c1nccc(-c2ccccc2)n1

{"bond": "C-C", "radicals_formed": "O=[C]O + [c]1nccc(-c2ccccc2)n1", "bond_dissociation_enthalpy_kcal_per_mol": 99.2}
{"bond": "C-H", "radicals_formed": "O=C(O)c1n[c]cc(-c2ccccc2)n1 + [H]", "bond_dissociation_enthalpy_kcal_per_mol": 108.5}
{"bond": "C-O", "radicals_formed": "O=[C]c1nccc(-c2ccccc2)n1 + [OH]", "bond_dissociation_enthalpy_kcal_per_mol": 110.2}
{"bond": "O-H", "radicals_formed": "[O]C(=O)c1nccc(-c2ccccc2)n1 + [H]", "bond_dissociation_enthalpy_kcal_per_mol": 110.4}
{"bond": "C-H", "radicals_formed": "O=C(O)c1nccc(-c2[c]cccc2)n1 + [H]", "bond_dissociation_enthalpy_kcal_per_mol": 111.4}
{"bond": "C-H", "radicals_formed": "O=C(O)c1nccc(-c2cc[c]cc2)n1 + [H]", "bond_dissociation_enthalpy_kcal_per_mol": 113.0}
{"bond": "C-H", "radicals_formed": "O=C(O)c1nccc(-c2c[c]ccc2)n1 + [H]", "bond_dissociation_enthalpy_kcal_per_mol": 113.1}
{"bond": "C-H", "radicals_formed": "O=C(O)c1nc[c]c(-c2ccccc2)n1 + [H]", "bond_dissociation_enthalpy_kcal_per_mol": 113.5}
{"bond": "C-C", "radicals_formed": "O=C(O)c1n[c]ccn1 + [c]1ccccc1", "bond_dissociation_enthalpy_kcal_per_mol": 115.9}

O=C(O)c1nccc(C2CC2)n1

{"bond": "C-C", "radicals_formed": "O=[C]O + [c]1nccc(C2CC2)n1", "bond_dissociation_enthalpy_kcal_per_mol": 99.5}
{"bond": "C-H", "radicals_formed": "O=C(O)c1nccc([C]2CC2)n1 + [H]", "bond_dissociation_enthalpy_kcal_per_mol": 102.9}
{"bond": "C-H", "radicals_formed": "O=C(O)c1n[c]cc(C2CC2)n1 + [H]", "bond_dissociation_enthalpy_kcal_per_mol": 108.4}
{"bond": "C-H", "radicals_formed": "O=C(O)c1nccc(C2[CH]C2)n1 + [H]", "bond_dissociation_enthalpy_kcal_per_mol": 109.3}
{"bond": "C-O", "radicals_formed": "O=[C]c1nccc(C2CC2)n1 + [OH]", "bond_dissociation_enthalpy_kcal_per_mol": 110.5}
{"bond": "O-H", "radicals_formed": "[O]C(=O)c1nccc(C2CC2)n1 + [H]", "bond_dissociation_enthalpy_kcal_per_mol": 110.6}
{"bond": "C-C", "radicals_formed": "O=C(O)c1n[c]ccn1 + [CH]1CC1", "bond_dissociation_enthalpy_kcal_per_mol": 113.7}
{"bond": "C-H", "radicals_formed": "O=C(O)c1nc[c]c(C2CC2)n1 + [H]", "bond_dissociation_enthalpy_kcal_per_mol": 114.9}

O=C(O)c1nccc(F)n1

{"bond": "C-C", "radicals_formed": "O=[C]O + Fc1ccn[c]n1", "bond_dissociation_enthalpy_kcal_per_mol": 98.6}
{"bond": "C-H", "radicals_formed": "O=C(O)c1n[c]cc(F)n1 + [H]", "bond_dissociation_enthalpy_kcal_per_mol": 109.4}
{"bond": "C-O", "radicals_formed": "O=[C]c1nccc(F)n1 + [OH]", "bond_dissociation_enthalpy_kcal_per_mol": 109.6}
{"bond": "O-H", "radicals_formed": "[O]C(=O)c1nccc(F)n1 + [H]", "bond_dissociation_enthalpy_kcal_per_mol": 110.6}
{"bond": "C-H", "radicals_formed": "O=C(O)c1nc[c]c(F)n1 + [H]", "bond_dissociation_enthalpy_kcal_per_mol": 117.2}
{"bond": "C-F", "radicals_formed": "O=C(O)c1n[c]ccn1 + [F]", "bond_dissociation_enthalpy_kcal_per_mol": 126.0}